Relaxed molecules: calculated positions (Å); atoms in the order of the SMILES, hydrogens last

{"atoms": ["O", "N", "O", "C", "C", "O", "N", "C", "F", "H", "H", "H", "H", "H"],
 "positions": [[-1.253, 2.64, 2.167], [-1.23, 1.478, 2.113], [-1.441, 1.026, 0.753], [-1.359, -0.395, 0.71], [-0.145, -0.897, -0.05], [0.039, -2.087, -0.181], [0.691, 0.07, -0.529], [1.782, -0.258, -1.37], [1.402, -0.239, -2.702], [-1.316, -0.794, 1.723], [-2.249, -0.778, 0.216], [0.384, 1.025, -0.462], [2.117, -1.263, -1.134], [2.577, 0.473, -1.255]]}

SMILES: O=NOCC(=O)NCF

---

{"atoms": ["O", "N", "O", "C", "C", "O", "N", "O", "H", "H", "H", "H"],
 "positions": [[1.404, 0.566, -1.413], [1.597, -0.111, -0.421], [2.532, -0.871, -0.239], [0.628, 0.028, 0.721], [-0.703, 0.49, 0.242], [-1.007, 1.76, 0.562], [-1.538, -0.219, -0.407], [-1.004, -1.497, -0.636], [0.576, -0.948, 1.189], [1.067, 0.759, 1.393], [-1.869, 1.96, 0.177], [-1.685, -1.915, -1.167]]}

SMILES: O=[N+]([O-])C/C(O)=N\O